Distorted molecules, computed forces (eV/Å, ±0.009) and positions (Å). Atoms in the order of the SMILES, hydrogens last

CC#CCNC(=O)C[C@@H]1CO1

Energy above the relaxed shape: 1.659 eV

atom Fx Fy Fz x y z
C1 -0.008 0.011 -0.052 0.923 3.614 0.107
C2 2.052 19.388 -10.686 0.779 2.341 0.807
C3 -2.413 -22.272 12.224 0.682 1.415 1.318
C4 0.188 2.109 -1.258 0.495 -0.003 2.061
N5 0.138 0.356 0.100 -0.200 -0.969 1.230
C6 0.075 -0.023 -0.040 0.511 -1.770 0.388
O7 -0.059 0.006 -0.005 1.722 -1.889 0.439
C8 -0.012 -0.023 0.007 -0.331 -2.542 -0.610
C9 -0.003 -0.011 0.002 -1.155 -1.693 -1.545
C10 -0.001 0.030 0.003 -0.917 -0.269 -1.763
O11 -0.004 0.007 0.004 -2.021 -0.716 -0.955
H12 0.012 0.003 -0.010 0.256 4.364 0.526
H13 0.012 0.026 0.031 0.683 3.500 -0.950
H14 -0.021 0.001 -0.005 1.944 3.983 0.183
H15 0.014 0.212 -0.137 1.465 -0.428 2.306
H16 0.025 0.207 -0.172 -0.063 0.135 2.986
H17 -0.014 -0.016 0.004 -1.138 -0.745 0.931
H18 0.008 0.000 0.004 0.353 -3.152 -1.196
H19 0.007 0.006 -0.002 -1.003 -3.214 -0.072
H20 0.004 -0.007 -0.004 -1.631 -2.246 -2.347
H21 0.009 0.001 0.008 -1.208 0.180 -2.703
H22 -0.008 -0.009 -0.018 -0.131 0.232 -1.211

CC(C)(C)[C@H]1C=C[C@H](C(=O)O)C=C1

Energy above the relaxed shape: 7.077 eV

atom Fx Fy Fz x y z
C1 -5.794 1.891 -1.784 2.225 1.243 -1.364
C2 -1.217 2.566 -0.535 0.946 0.327 -1.370
C3 3.602 -5.843 2.974 -0.374 1.368 -1.540
C4 -12.108 2.703 5.298 1.046 -0.622 -2.639
C5 3.727 -2.657 -8.240 0.829 -0.476 0.023
C6 0.287 5.040 7.433 0.894 0.341 1.068
C7 -0.541 -1.579 -1.589 -0.112 0.455 1.972
C8 3.596 4.458 -6.415 -1.471 -0.276 1.866
C9 -5.814 -2.498 -7.834 -1.944 -0.681 3.129
O10 5.256 0.716 10.244 -1.485 -0.678 4.131
O11 -3.033 -1.919 2.387 -3.148 -1.233 2.879
C12 -13.217 -1.088 11.019 -1.305 -1.187 0.560
C13 10.190 -4.277 -8.467 -0.350 -1.281 -0.116
H14 -0.004 -0.629 -0.903 2.293 1.878 -2.242
H15 0.146 0.752 2.050 2.096 2.034 -0.698
H16 4.957 -2.876 0.875 3.017 0.698 -1.260
H17 0.293 3.179 3.061 -0.406 2.116 -0.894
H18 0.451 2.422 -6.401 -0.251 1.683 -2.429
H19 -2.523 -1.572 0.061 -1.211 0.801 -1.438
H20 9.889 -7.149 1.923 1.785 -1.091 -2.486
H21 0.363 3.795 -5.546 1.218 -0.042 -3.375
H22 1.821 1.189 -0.736 0.087 -1.276 -2.641
H23 -1.595 0.394 0.988 1.816 -1.080 -0.167
H24 -1.090 -1.456 -1.029 1.774 1.019 1.369
H25 0.291 1.382 1.670 0.030 1.009 2.827
H26 0.492 -1.080 1.344 -2.156 0.529 1.387
H27 1.305 1.355 -2.444 -3.537 -1.651 3.753
H28 0.655 0.786 -0.851 -2.136 -1.938 0.618
H29 -0.384 1.995 1.447 -0.255 -2.170 -0.884

O=C(Nc1ccc(Cl)cc1)NC(F)F

Energy above the relaxed shape: 2.737 eV

atom Fx Fy Fz x y z
O1 0.350 1.310 -1.367 -0.222 -1.882 0.928
C2 0.242 -9.055 2.259 0.173 -1.515 -0.196
N3 -0.884 6.171 1.121 0.209 -0.390 -0.735
C4 -0.677 6.392 1.290 -0.133 0.735 -0.020
C5 0.685 -5.565 -1.147 -0.108 2.024 -0.749
C6 -0.342 5.095 1.048 -0.479 3.184 -0.214
C7 -0.710 -2.843 2.383 -0.769 3.272 1.125
Cl8 0.052 0.125 -0.248 -1.208 4.729 1.927
C9 -0.840 8.225 -0.371 -0.819 2.005 1.969
C10 1.726 -6.086 -5.694 -0.463 0.912 1.432
N11 2.141 -1.138 -2.247 0.601 -2.510 -1.096
C12 2.753 6.052 -0.154 0.750 -3.988 -0.765
F13 -0.541 -0.367 -0.129 2.051 -4.202 -0.392
F14 -0.549 -2.047 -2.262 0.512 -4.633 -1.828
H15 0.657 -0.456 -2.040 0.479 -0.142 -1.628
H16 -0.064 -0.103 0.386 0.152 2.007 -1.817
H17 -0.042 -2.238 0.711 -0.454 4.210 -0.769
H18 -0.082 -0.088 0.384 -1.107 2.122 2.991
H19 -0.003 -1.278 1.291 -0.523 -0.014 1.897
H20 -1.829 -0.842 2.172 1.280 -2.207 -1.902
H21 -2.043 -1.266 2.615 0.123 -4.101 0.015

C=C(/C=C\[Si](C)(C)C)OC(F)(F)F

Energy above the relaxed shape: 0.802 eV

atom Fx Fy Fz x y z
C1 -0.041 0.024 0.004 0.609 3.429 0.238
C2 0.076 -0.011 -0.005 0.487 2.104 0.126
C3 0.034 0.055 0.005 1.619 1.219 -0.112
C4 -0.124 0.462 0.059 1.612 -0.120 -0.236
Si5 -0.155 1.265 0.119 0.285 -1.452 -0.173
C6 -4.048 -4.505 0.153 1.375 -2.863 -0.450
C7 0.036 -0.140 0.002 -0.960 -1.284 -1.553
C8 0.023 -0.130 -0.006 -0.541 -1.557 1.497
O9 -0.050 -0.005 0.012 -0.707 1.401 0.218
C10 0.015 -0.011 -0.014 -1.868 2.048 0.440
F11 0.005 -0.003 0.007 -2.822 1.133 0.480
F12 -0.004 0.000 0.003 -1.877 2.708 1.596
F13 -0.007 0.013 -0.004 -2.165 2.917 -0.523
H14 0.006 -0.008 -0.001 -0.215 4.098 0.413
H15 0.015 -0.001 -0.002 1.598 3.848 0.146
H16 0.003 0.023 -0.004 2.555 1.760 -0.188
H17 -0.047 0.000 0.009 2.605 -0.532 -0.411
H18 1.391 0.021 1.031 1.997 -3.180 0.328
H19 1.049 0.232 -1.332 1.754 -3.025 -1.411
H20 1.767 2.738 -0.007 0.582 -3.904 -0.431
H21 -0.017 -0.005 -0.017 -1.604 -2.166 -1.576
H22 0.005 0.005 -0.006 -0.458 -1.217 -2.519
H23 0.038 -0.010 0.031 -1.595 -0.408 -1.437
H24 0.033 -0.018 -0.050 -1.160 -0.688 1.712
H25 -0.005 0.003 0.016 -1.178 -2.444 1.537
H26 0.001 0.002 -0.002 0.203 -1.649 2.289